Calculated enthalpies of isomers (isolated molecules, 298.15 K, ±0.2 kcal/mol)

C7H13NO2S

{"isomer": "CS[C@H]1C[C@H](N(C)C)C(=O)O1", "relative_enthalpy_kcal_per_mol": 0.0}
{"isomer": "CS[C@H]1C[C@@H](N(C)C)C(=O)O1", "relative_enthalpy_kcal_per_mol": 0.8}

C11H23N

{"isomer": "CC(C)/C=C/N(C)CC(C)(C)C", "relative_enthalpy_kcal_per_mol": 0.0}
{"isomer": "CC(C)/C=C\\N(C)CC(C)(C)C", "relative_enthalpy_kcal_per_mol": 3.9}